# Reaction thermochemistry (computed, gas phase, 298.15 K, ±0.017 to 0.03 eV)

reaction: reaction enthalpy (eV)
FC1CC1Br + chlorine (ClCl) -> FC1(Cl)CC1Br + hydrogen chloride (Cl): -1.161
FC1CC1Br + hydrogen chloride (Cl) -> FC1CC1Cl + hydrogen bromide (Br): 0.077
FC1CC1Br + chlorine (ClCl) -> FC1C(Cl)C1Br + hydrogen chloride (Cl): -1.065
FC1CC1Br + hydrogen ([H][H]) -> FCCCBr: -1.779
FC1CC1Br -> FC1=CC1 + hydrogen bromide (Br): 1.846
FC1CC1Br + ammonia (N) -> NC1CC1F + hydrogen bromide (Br): 0.040
FC1CC1Br + hydrogen ([H][H]) -> CC(F)CBr: -1.918
FC1CC1Br -> FC1C=C1 + hydrogen bromide (Br): 1.345
CC(C)(C)COC(=O)C(O)C(N)=O + methane (C) -> neopentane (CC(C)(C)C) + COC(=O)C(O)C(N)=O: 0.266
CC(C)(C)COC(=O)C(O)C(N)=O + water (O) -> CC(C)(C)CO + NC(=O)C(O)C(=O)O: 0.080
CC(C)(C)COC(=O)C(O)C(N)=O + water (O) -> CC(C)(C)COC(=O)C(O)C(=O)O + ammonia (N): 0.188
CC(C)(C)COC(=O)C(O)C(N)=O -> CC(C)(C)COC(=O)C(=O)C(N)=O + hydrogen ([H][H]): 1.175
CC(C)(C)COC(=O)C(O)C(N)=O + chlorine (ClCl) -> CC(C)(CCl)COC(=O)C(O)C(N)=O + hydrogen chloride (Cl): -1.259
CC(C)(C)COC(=O)C(O)C(N)=O + methane (C) -> CC(O)C(=O)OCC(C)(C)C + formamide (NC=O): 0.332
CC(C)(C)COC(=O)C(O)C(N)=O + chlorine (ClCl) -> CC(C)(C)C(Cl)OC(=O)C(O)C(N)=O + hydrogen chloride (Cl): -1.296
[N-]=[N+]=NC(=O)C1CC(C(=O)O)CO1 + methanol (CO) -> COC(=O)C1COC(C(=O)N=[N+]=[N-])C1 + water (O): -0.200
[N-]=[N+]=NC(=O)C1CC(C(=O)O)CO1 -> [N-]=[N+]=NC(=O)C1CCCO1 + carbon dioxide (O=C=O): -0.256
[N-]=[N+]=NC(=O)C1CC(C(=O)O)CO1 + chlorine (ClCl) -> [N-]=[N+]=NC(=O)C1CC(C(=O)O)C(Cl)O1 + hydrogen chloride (Cl): -1.376
[N-]=[N+]=NC(=O)C1CC(C(=O)O)CO1 + methylamine (CN) -> CNC(=O)C1COC(C(=O)N=[N+]=[N-])C1 + water (O): -0.293
[N-]=[N+]=NC(=O)C1CC(C(=O)O)CO1 + hydrogen ([H][H]) -> NC(=O)C1CC(C(=O)O)CO1 + nitrogen (N#N): -3.736
[N-]=[N+]=NC(=O)C1CC(C(=O)O)CO1 + acetylene (C#C) -> O=C(O)C1COC(C(=O)n2ccnn2)C1: -2.566
[N-]=[N+]=NC(=O)C1CC(C(=O)O)CO1 + methane (C) -> CC1CC(C(=O)O)CO1 + [N-]=[N+]=NC=O: 0.284
[N-]=[N+]=NC(=O)C1CC(C(=O)O)CO1 + methane (C) -> CC1COC(C(=O)N=[N+]=[N-])C1 + formic acid (O=CO): 0.381